## Bond strengths of C#CCC(=O)C(C)=O (computed, gas phase, 298.15 K, ±0.5 kcal/mol)

bond	radicals formed	bond dissociation enthalpy (kcal/mol)
C-H	[C]#CCC(=O)C(C)=O + hydrogen atom, [H]	133.7
C-C	[C]#C + [CH2]C(=O)C(C)=O	115.8
C-H	C#CCC(=O)C([CH2])=O + hydrogen atom, [H]	95.1
C-C	C#CCC(=O)[C]=O + methyl radical, [CH3]	84.2
C-H	C#C[CH]C(=O)C(C)=O + hydrogen atom, [H]	83.5
C-C	C#CC[C]=O + acetyl radical, C[C]=O	73.9
C-C	C#C[CH2] + CC(=O)[C]=O	70.8